Conformers, calculated (isolated molecules, atoms numbered as in the SMILES, hydrogens last, ±0.1 kcal/mol)

CC(C)c1cccc(C(=O)CN)c1:

conformer: shape | ΔE (kcal/mol)
1: C1-C2-C4-C5 118°; C7-C8-C9-O10 180°; C8-C9-C11-N12 -180°; C9-C11-N12-H26 57° | 0.00
2: C1-C2-C4-C5 -62°; C7-C8-C9-O10 180°; C8-C9-C11-N12 180°; C9-C11-N12-H26 -57° | 0.07
3: C1-C2-C4-C5 118°; C7-C8-C9-O10 0°; C8-C9-C11-N12 -180°; C9-C11-N12-H26 -57° | 0.14
4: C1-C2-C4-C5 118°; C7-C8-C9-O10 176°; C8-C9-C11-N12 -172°; C9-C11-N12-H26 -20°; hydrogen bond N12-H···O10 2.15 Å | 0.75
5: C1-C2-C4-C5 -61°; C7-C8-C9-O10 176°; C8-C9-C11-N12 -172°; C9-C11-N12-H26 -20°; hydrogen bond N12-H···O10 2.15 Å | 0.83

CO/C=C\c1nn(C(F)(F)F)cc1C#CN(C)[C@@H](O)N1CCC1:

1: C1-O2-C3-C4 152°; C3-C4-C5-N6 141°; N6-N7-C8-F9 -64°; C15-N16-C18-O19 -69°; N16-C18-O19-H34 73° | 0.00
2: C1-O2-C3-C4 154°; C3-C4-C5-N6 143°; N6-N7-C8-F9 175°; C15-N16-C18-O19 83°; N16-C18-O19-H34 83° | 0.62
3: C1-O2-C3-C4 151°; C3-C4-C5-N6 141°; N6-N7-C8-F9 54°; C15-N16-C18-O19 151°; N16-C18-O19-H34 -64° | 2.27
4: C1-O2-C3-C4 -178°; C3-C4-C5-N6 1°; N6-N7-C8-F9 177°; C15-N16-C18-O19 -72°; N16-C18-O19-H34 70° | 2.57
5: C1-O2-C3-C4 -152°; C3-C4-C5-N6 -144°; N6-N7-C8-F9 64°; C15-N16-C18-O19 119°; N16-C18-O19-H34 157° | 3.85

CCc1ccnc(O[C@@H]2CCC[C@@H]3CCCCC[C@@H]32)n1:

1: C1-C2-C3-C4 -112°; N6-C7-O8-C9 -179°; C7-O8-C9-C10 -84°; O8 on C9 axial; C14 on C13 axial; C18 on C19 equatorial | 0.00
2: C1-C2-C3-C4 105°; N6-C7-O8-C9 -1°; C7-O8-C9-C10 -82°; O8 on C9 axial; C14 on C13 axial; C18 on C19 equatorial | 0.04
3: C1-C2-C3-C4 98°; N6-C7-O8-C9 -2°; C7-O8-C9-C10 -83°; O8 on C9 axial; C14 on C13 axial; C18 on C19 equatorial | 0.08
4: C1-C2-C3-C4 108°; N6-C7-O8-C9 178°; C7-O8-C9-C10 -81°; O8 on C9 axial; C14 on C13 axial; C18 on C19 equatorial | 0.09
5: C1-C2-C3-C4 -115°; N6-C7-O8-C9 1°; C7-O8-C9-C10 -122°; O8 on C9 axial; C14 on C13 axial; C18 on C19 equatorial | 0.96

CCc1ccnc(O[C@@H]2CCC[C@@H]3CCCCC[C@H]32)n1:

1: C1-C2-C3-C4 108°; N6-C7-O8-C9 1°; C7-O8-C9-C10 -84°; O8 on C9 equatorial; C14 on C13 equatorial; C18 on C19 equatorial | 0.00
2: C1-C2-C3-C4 -116°; N6-C7-O8-C9 -2°; C7-O8-C9-C10 -82°; O8 on C9 equatorial; C14 on C13 equatorial; C18 on C19 equatorial | 0.01
3: C1-C2-C3-C4 116°; N6-C7-O8-C9 -2°; C7-O8-C9-C10 -82°; O8 on C9 equatorial; C14 on C13 equatorial; C18 on C19 equatorial | 0.02
4: C1-C2-C3-C4 110°; N6-C7-O8-C9 0°; C7-O8-C9-C10 -84°; O8 on C9 equatorial; C14 on C13 equatorial; C18 on C19 equatorial | 0.34

NC[C@@H]1C=C([C@@H]2CO2)C1:

1: H10-N1-C2-C3 -63°; N1-C2-C3-C4 51°; C4-C5-C6-C7 -153° | 0.00
2: H10-N1-C2-C3 -67°; N1-C2-C3-C4 -70°; C4-C5-C6-C7 -153° | 0.11
3: H10-N1-C2-C3 59°; N1-C2-C3-C4 -69°; C4-C5-C6-C7 68° | 0.98
4: H10-N1-C2-C3 -176°; N1-C2-C3-C4 -70°; C4-C5-C6-C7 68° | 1.01
5: H10-N1-C2-C3 -64°; N1-C2-C3-C4 174°; C4-C5-C6-C7 67° | 1.04

NC[C@@H]1C=C([C@H]2CO2)C1:

1: H10-N1-C2-C3 -65°; N1-C2-C3-C4 172°; C4-C5-C6-C7 151° | 0.00
2: H10-N1-C2-C3 178°; N1-C2-C3-C4 50°; C4-C5-C6-C7 -70° | 0.97
3: H10-N1-C2-C3 -59°; N1-C2-C3-C4 -69°; C4-C5-C6-C7 -67° | 1.05
4: H10-N1-C2-C3 -175°; N1-C2-C3-C4 169°; C4-C5-C6-C7 -67° | 1.10
5: H10-N1-C2-C3 -57°; N1-C2-C3-C4 171°; C4-C5-C6-C7 78° | 2.80